Calculated electron affinities of radicals (isolated molecules, 298.15 K, ±2 kJ/mol)

| radical | anion | electron affinity (kJ/mol) |
| --- | --- | --- |
| C=CCOCC=CCC[O] | C=CCOCC=CCC[O-] | 224 |
| COC(=O)[C]1CC(NC(C)=O)CO1 | COC(=O)[C-]1CC(NC(C)=O)CO1 | 130 |
| COC(=O)C1CC([N]C(C)=O)CO1 | COC(=O)C1CC([N-]C(C)=O)CO1 | 291 |
| [CH2]C(=O)NC1COC(C(=O)OC)C1 | [CH2-]C(=O)NC1COC(C(=O)OC)C1 | 165 |
| CC1CCC([S])C1 | CC1CCC([S-])C1 | 201 |
| C=C[C](C#N)OC=Cc1ccco1 | C=C[C-](C#N)OC=Cc1ccco1 | 184 |